**Geometry, calculated (gas phase, Å, at the energy minimum)**

CO[C@@H]1[C@@H]2SCCC[C@H]2SC[C@H]1S(=O)(=O)C1CCCC1, C14H24O3S3

Rotational constants (GHz): 0.371, 0.214, 0.194

44
CO[C@@H]1[C@@H]2SCCC[C@H]2SC[C@H]1S(=O)(=O)C1CCCC1 C14H24O3S3
C -1.093 0.906 -3.754
O -1.462 0.134 -2.628
C -0.599 0.323 -1.519
C -0.484 -1.016 -0.792
S 0.236 -2.183 -1.987
C 0.317 -3.622 -0.902
C -1.056 -3.980 -0.358
C -1.628 -2.867 0.512
C -1.796 -1.533 -0.213
S -2.412 -0.366 1.037
C -2.491 1.113 0.010
C -1.181 1.466 -0.678
S -0.014 2.392 0.339
O 0.974 2.902 -0.576
O -0.822 3.313 1.092
C 0.817 1.326 1.509
C 2.016 0.565 0.899
C 3.251 1.277 1.450
C 2.813 1.672 2.855
C 1.405 2.223 2.629
H -1.823 0.697 -4.531
H -0.097 0.627 -4.105
H -1.102 1.977 -3.535
H 0.396 0.612 -1.872
H 0.226 -0.909 0.029
H 0.725 -4.426 -1.512
H 1.019 -3.428 -0.087
H -1.727 -4.187 -1.194
H -0.981 -4.891 0.239
H -2.596 -3.169 0.914
H -0.965 -2.711 1.371
H -2.534 -1.621 -1.012
H -3.247 0.962 -0.761
H -2.807 1.931 0.653
H -1.395 2.276 -1.385
H 0.041 0.660 1.887
H 1.995 -0.465 1.262
H 1.999 0.539 -0.188
H 3.448 2.172 0.858
H 4.139 0.647 1.426
H 3.470 2.402 3.326
H 2.778 0.788 3.495
H 0.775 2.216 3.514
H 1.471 3.255 2.286

CO[C@@H]1C[C@@](B(O)O)(S(C)(=O)=O)CS1, C6H13BO5S2

Rotational constants (GHz): 0.854, 0.423, 0.368

27
CO[C@@H]1C[C@@](B(O)O)(S(C)(=O)=O)CS1 C6H13BO5S2
C -3.753 0.395 1.567
O -2.825 -0.315 0.770
C -1.591 0.337 0.684
C -0.744 -0.428 -0.326
C 0.738 -0.320 0.015
B 1.657 -1.496 -0.573
O 3.004 -1.408 -0.655
O 1.026 -2.641 -0.939
S 1.412 1.265 -0.488
C 1.425 1.196 -2.256
O 2.792 1.285 -0.055
O 0.548 2.342 -0.107
C 0.831 -0.426 1.556
S -0.652 0.341 2.268
H -4.692 -0.147 1.522
H -3.896 1.410 1.187
H -3.414 0.445 2.605
H -1.738 1.382 0.404
H -0.974 -0.099 -1.339
H -1.034 -1.476 -0.253
H 3.327 -0.537 -0.379
H 1.650 -3.322 -1.203
H 1.870 2.139 -2.565
H 0.408 1.125 -2.629
H 2.036 0.363 -2.593
H 1.720 0.069 1.943
H 0.869 -1.478 1.838

CO[C@@H]1C[C@](B(O)O)(S(C)(=O)=O)CS1, C6H13BO5S2

Rotational constants (GHz): 0.893, 0.406, 0.358

27
CO[C@@H]1C[C@](B(O)O)(S(C)(=O)=O)CS1 C6H13BO5S2
C -1.405 -3.455 1.652
O -1.357 -2.045 1.552
C -0.336 -1.603 0.706
C -0.258 -0.082 0.838
C 0.053 0.513 -0.535
B 1.582 0.335 -0.989
O 2.080 0.908 -2.109
O 2.390 -0.404 -0.183
S -0.413 2.237 -0.636
C 0.668 3.067 0.487
O -0.077 2.674 -1.972
O -1.756 2.412 -0.167
C -0.884 -0.236 -1.503
S -0.629 -1.975 -1.077
H -0.451 -3.851 2.010
H -1.641 -3.904 0.684
H -2.188 -3.696 2.363
H 0.605 -2.091 0.967
H -1.242 0.255 1.169
H 0.483 0.187 1.588
H 1.449 1.526 -2.503
H 3.277 -0.479 -0.545
H 1.700 2.891 0.196
H 0.470 2.718 1.497
H 0.425 4.123 0.397
H -0.625 -0.086 -2.548
H -1.920 0.060 -1.340

CO[C@@H]1C[C@@H](B(O)O)[C@]2(NN)C[C@]2(CN)N1, C8H19BN4O3

Rotational constants (GHz): 0.579, 0.507, 0.324

35
CO[C@@H]1C[C@@H](B(O)O)[C@]2(NN)C[C@]2(CN)N1 C8H19BN4O3
C 3.003 1.802 -1.617
O 2.746 1.266 -0.329
C 1.411 0.897 -0.145
C 1.178 0.645 1.329
C -0.327 0.455 1.557
B -1.098 1.871 1.505
O -0.575 2.976 2.117
O -2.295 2.042 0.908
C -0.881 -0.601 0.597
N -2.332 -0.612 0.540
N -2.944 -1.169 1.706
C -0.194 -1.945 0.458
C -0.141 -0.939 -0.677
C -0.873 -1.262 -1.969
N -0.081 -2.045 -2.907
N 1.127 -0.287 -0.947
H 2.371 2.674 -1.801
H 4.045 2.105 -1.625
H 2.827 1.064 -2.399
H 0.744 1.701 -0.490
H 1.758 -0.230 1.629
H 1.569 1.485 1.904
H -0.468 0.075 2.577
H 0.277 2.827 2.523
H -2.590 1.181 0.553
H -2.654 -1.167 -0.238
H -2.325 -1.868 2.112
H -3.050 -0.425 2.384
H 0.718 -2.130 1.010
H -0.836 -2.807 0.326
H -1.790 -1.819 -1.780
H -1.151 -0.326 -2.457
H 0.156 -2.939 -2.495
H 0.791 -1.560 -3.078
H 1.888 -0.937 -0.778

CO[C@@H]1C[C@H](B(O)O)[C@@]2(NN)C[C@@]2(CN)N1, C8H19BN4O3

Rotational constants (GHz): 0.763, 0.431, 0.356

35
CO[C@@H]1C[C@H](B(O)O)[C@@]2(NN)C[C@@]2(CN)N1 C8H19BN4O3
C -3.074 1.028 -1.938
O -1.971 0.162 -1.761
C -0.799 0.851 -1.347
C 0.339 -0.158 -1.466
C 1.496 0.201 -0.530
B 2.823 -0.627 -0.757
O 3.008 -1.519 -1.776
O 3.858 -0.436 0.108
C 0.987 0.122 0.913
N 1.260 -1.037 1.721
N 0.909 -2.300 1.151
C 0.829 1.371 1.737
C -0.386 0.740 1.109
C -1.405 0.047 1.972
N -1.997 -1.073 1.232
N -0.937 1.425 -0.033
H -2.858 1.779 -2.705
H -3.330 1.535 -1.007
H -3.910 0.416 -2.264
H -0.637 1.686 -2.041
H -0.064 -1.138 -1.203
H 0.641 -0.194 -2.515
H 1.782 1.242 -0.726
H 2.240 -1.611 -2.342
H 4.618 -0.976 -0.119
H 2.243 -1.071 1.954
H 1.250 -2.380 0.195
H -0.106 -2.303 1.103
H 0.953 1.251 2.803
H 1.177 2.308 1.323
H -0.915 -0.348 2.859
H -2.143 0.796 2.283
H -2.776 -1.459 1.747
H -2.361 -0.740 0.345
H -0.744 2.411 -0.023

CO[C@@H]1C[C@@](Br)(C#N)[C@@H]([C@@H](O)c2ncon2)[C@@]1(CO)C(F)(F)F, C12H13BrF3N3O4

Rotational constants (GHz): 0.339, 0.190, 0.160

36
CO[C@@H]1C[C@@](Br)(C#N)[C@@H]([C@@H](O)c2ncon2)[C@@]1(CO)C(F)(F)F C12H13BrF3N3O4
C -1.940 2.795 -2.347
O -2.011 1.690 -1.463
C -0.763 1.380 -0.884
C 0.162 0.608 -1.819
C 1.111 -0.108 -0.860
Br 2.014 -1.546 -1.835
C 2.147 0.807 -0.382
N 2.930 1.589 -0.045
C 0.152 -0.634 0.233
C 0.736 -1.161 1.558
O -0.289 -1.828 2.270
C 1.900 -2.080 1.352
N 3.213 -1.675 1.327
C 3.820 -2.796 1.125
O 3.014 -3.855 1.033
N 1.722 -3.360 1.192
C -0.954 0.465 0.363
C -2.345 -0.199 0.379
O -2.587 -0.915 -0.814
C -0.852 1.357 1.596
F -1.694 2.396 1.485
F 0.376 1.871 1.749
F -1.161 0.725 2.727
H -1.567 3.678 -1.825
H -2.949 2.982 -2.700
H -1.294 2.582 -3.202
H -0.274 2.310 -0.577
H -0.416 -0.148 -2.349
H 0.696 1.229 -2.533
H -0.350 -1.482 -0.237
H 1.089 -0.339 2.178
H -0.261 -2.758 2.024
H 4.876 -2.976 1.031
H -2.373 -0.913 1.196
H -3.108 0.562 0.541
H -2.769 -0.251 -1.486